Relaxed molecules: calculated positions (Å); atoms in no particular order

Positions:
C1 0.011 -1.509 -1.351
H2 2.347 -0.661 -1.175
O3 0.694 -0.589 2.305
O4 -1.112 -1.874 -1.626
C5 2.054 0.495 0.601
H6 -1.391 0.465 -2.009
H7 1.527 1.386 0.931
C8 1.713 -0.717 1.447
H9 0.244 0.261 2.159
H10 -0.254 1.748 -1.504
O11 -0.794 1.513 1.293
O12 2.300 -1.760 1.328
S13 -1.683 1.152 0.210
H14 -1.716 -1.078 0.961
C15 -2.468 -0.360 0.647
H16 0.871 -2.187 -1.286
O17 -2.662 2.101 -0.221
C18 -0.684 0.781 -1.243
C19 1.728 0.175 -0.855
H20 -3.126 -0.103 1.475
H21 3.126 0.664 0.686
N22 0.338 -0.208 -1.071
H23 1.961 1.028 -1.492
H24 -3.027 -0.729 -0.206

Bonds of each atom but hydrogen, with their lengths:
C1: O4 1.212, H16 1.097, N22 1.370
O3: C8 1.338, H9 0.973
O4: C1 1.212
C5: H7 1.087, C8 1.517, C19 1.526, H21 1.089
C8: O3 1.338, C5 1.517, O12 1.203
O11: S13 1.447
O12: C8 1.203
S13: O11 1.447, C15 1.759, O17 1.430, C18 1.802
C15: S13 1.759, H14 1.086, H20 1.088, H24 1.085
O17: S13 1.430
C18: H6 1.089, H10 1.090, S13 1.802, N22 1.433
C19: H2 1.088, C5 1.526, N22 1.458, H23 1.090
N22: C1 1.370, C18 1.433, C19 1.458

Double bonds: C1=O4, C8=O12, O11=S13, S13=O17

SMILES: CS(=O)(=O)CN(C=O)CCC(=O)O

Atoms in the order of the SMILES: C15, S13, O11, O17, C18, N22, C1, O4, C19, C5, C8, O12, O3

---

Positions:
C1 0.434 0.532 -0.999
O2 -2.028 0.131 1.043
H3 -0.318 1.270 -0.712
C4 0.407 -1.224 0.721
H5 -3.150 -1.944 -1.052
H6 -0.949 -2.485 -0.457
C7 -2.018 -0.764 0.218
H8 1.729 0.697 2.240
N9 -3.160 -1.217 -0.365
H10 0.478 -1.359 -2.044
H11 3.098 4.123 0.193
C12 1.239 1.107 1.355
H13 -1.050 -0.501 -2.253
C14 1.963 2.301 0.921
H15 0.029 -1.112 1.736
C16 -0.744 -1.430 -0.271
H17 -4.028 -0.769 -0.132
C18 2.568 3.268 0.529
C19 -0.250 -0.716 -1.544
H20 1.065 -2.092 0.701
C21 1.171 0.043 0.259
H22 2.192 -0.232 -0.013
H23 0.220 1.373 1.641
H24 1.103 1.001 -1.717

Bonds of each atom but hydrogen, with their lengths:
C1: H3 1.092, C19 1.524, C21 1.538, H24 1.088
O2: C7 1.217
C4: H15 1.089, C16 1.533, H20 1.089, C21 1.550
C7: O2 1.217, N9 1.360, C16 1.518
N9: H5 1.000, C7 1.360, H17 1.004
C12: H8 1.092, C14 1.462, C21 1.529, H23 1.091
C14: C12 1.462, C18 1.206
C16: C4 1.533, H6 1.091, C7 1.518, C19 1.541
C18: H11 1.061, C14 1.206
C19: C1 1.524, H10 1.092, H13 1.090, C16 1.541
C21: C1 1.538, C4 1.550, C12 1.529, H22 1.092

Double bond: O2=C7
Triple bond: C14#C18

C16 [C@H]: H6, C7, C4 anticlockwise seen from C19

SMILES: C#CC[C@@H]1CC[C@H](C(N)=O)C1

Atoms in the order of the SMILES: C18, C14, C12, C21, C1, C19, C16, C7, N9, O2, C4